Electron affinities of radicals (calculated, isolated molecules, 298.15 K, machine-learned potential, ±0.4 kcal/mol):

{"radical": "N#C[C]1C=CC1", "anion": "N#C[C-]1C=CC1", "electron_affinity_kcal_per_mol": 32.1}
{"radical": "N#C[CH]C1=CCC1", "anion": "N#C[CH-]C1=CCC1", "electron_affinity_kcal_per_mol": 40.0}